Computed enthalpies of homolysis (isolated molecules, 298.15 K, ±0.5 kcal/mol)

CC1NC1CC(=O)O:

bond: radicals formed, enthalpy of homolysis (kcal/mol)
C-C: [CH3] (methyl radical) + O=C(O)CC1[CH]N1, 96.8
C-C: CC1[CH]N1 + [CH2]C(=O)O, 93.1
C-C: [CH2]C1NC1C + O=[C]O, 90.1
C-O: CC1NC1C[C]=O + [OH] (hydroxyl radical), 110.2
C-H: [CH2]C1NC1CC(=O)O + [H] (hydrogen atom), 99.1
C-H: C[C]1NC1CC(=O)O + [H] (hydrogen atom), 104.5
N-H: CC1[N]C1CC(=O)O + [H] (hydrogen atom), 96.2
C-H: CC1N[C]1CC(=O)O + [H] (hydrogen atom), 103.5
C-H: CC1NC1[CH]C(=O)O + [H] (hydrogen atom), 90.5
O-H: CC1NC1CC([O])=O + [H] (hydrogen atom), 110.5

CCC1NC1C(N)=O:

C-C: [CH3] (methyl radical) + [CH2]C1NC1C(N)=O, 87.1
C-C: [CH2]C (ethyl radical) + NC(=O)C1[CH]N1, 97.1
C-C: CCC1[CH]N1 + N[C]=O, 96.2
C-N: CCC1NC1[C]=O + [NH2] (amino radical), 100.7
C-H: [CH2]CC1NC1C(N)=O + [H] (hydrogen atom), 101.7
C-H: C[CH]C1NC1C(N)=O + [H] (hydrogen atom), 96.8
C-H: CC[C]1NC1C(N)=O + [H] (hydrogen atom), 103.4
N-H: CCC1[N]C1C(N)=O + [H] (hydrogen atom), 97.1
C-H: CCC1N[C]1C(N)=O + [H] (hydrogen atom), 103.9
N-H: CCC1NC1C([NH])=O + [H] (hydrogen atom), 112.9

CCC1NC1N(C)C:

C-C: [CH3] (methyl radical) + [CH2]C1NC1N(C)C, 86.9
C-C: [CH2]C (ethyl radical) + CN(C)C1[CH]N1, 96.4
C-N: CCC1[CH]N1 + C[N]C, 88.5
C-N: CCC1NC1[N]C + [CH3] (methyl radical), 75.6
C-H: [CH2]CC1NC1N(C)C + [H] (hydrogen atom), 101.7
C-H: C[CH]C1NC1N(C)C + [H] (hydrogen atom), 97.0
C-H: CC[C]1NC1N(C)C + [H] (hydrogen atom), 102.4
N-H: CCC1[N]C1N(C)C + [H] (hydrogen atom), 96.7
C-H: CCC1N[C]1N(C)C + [H] (hydrogen atom), 98.7
C-H: [CH2]N(C)C1NC1CC + [H] (hydrogen atom), 93.4

CN(C)C1NC1[Si](C)(C)C:

C-N: [CH3] (methyl radical) + C[N]C1NC1[Si](C)(C)C, 75.2
C-N: C[N]C + C[Si](C)(C)C1[CH]N1, 88.7
C-Si: CN(C)C1[CH]N1 + C[Si](C)C, 96.1
C-Si: CN(C)C1NC1[Si](C)C + [CH3] (methyl radical), 92.4
C-H: [CH2]N(C)C1NC1[Si](C)(C)C + [H] (hydrogen atom), 93.9
C-H: CN(C)[C]1NC1[Si](C)(C)C + [H] (hydrogen atom), 98.3
N-H: CN(C)C1[N]C1[Si](C)(C)C + [H] (hydrogen atom), 93.1
C-H: CN(C)C1N[C]1[Si](C)(C)C + [H] (hydrogen atom), 97.4
C-H: [CH2][Si](C)(C)C1NC1N(C)C + [H] (hydrogen atom), 101.2

CN(C)C1NC1c1ccc(Cl)cc1:

C-N: [CH3] (methyl radical) + C[N]C1NC1c1ccc(Cl)cc1, 78.4
C-N: C[N]C + Clc1ccc(C2[CH]N2)cc1, 88.8
C-C: CN(C)C1[CH]N1 + Clc1cc[c]cc1, 111.6
C-Cl: CN(C)C1NC1c1cc[c]cc1 + [Cl] (chlorine atom), 96.8
C-H: [CH2]N(C)C1NC1c1ccc(Cl)cc1 + [H] (hydrogen atom), 93.3
C-H: CN(C)[C]1NC1c1ccc(Cl)cc1 + [H] (hydrogen atom), 97.4
N-H: CN(C)C1[N]C1c1ccc(Cl)cc1 + [H] (hydrogen atom), 97.0
C-H: CN(C)C1N[C]1c1ccc(Cl)cc1 + [H] (hydrogen atom), 94.9
C-H: CN(C)C1NC1c1[c]cc(Cl)cc1 + [H] (hydrogen atom), 113.4
C-H: CN(C)C1NC1c1c[c]c(Cl)cc1 + [H] (hydrogen atom), 114.1

CN(C)C1NC1c1ccco1:

C-N: [CH3] (methyl radical) + C[N]C1NC1c1ccco1, 78.3
C-N: C[N]C + [CH]1NC1c1ccco1, 88.0
C-C: CN(C)C1[CH]N1 + [c]1ccco1, 119.0
C-H: [CH2]N(C)C1NC1c1ccco1 + [H] (hydrogen atom), 93.6
C-H: CN(C)[C]1NC1c1ccco1 + [H] (hydrogen atom), 98.9
N-H: CN(C)C1[N]C1c1ccco1 + [H] (hydrogen atom), 97.6
C-H: CN(C)C1N[C]1c1ccco1 + [H] (hydrogen atom), 96.7
C-H: CN(C)C1NC1c1[c]cco1 + [H] (hydrogen atom), 120.3
C-H: CN(C)C1NC1c1c[c]co1 + [H] (hydrogen atom), 119.7
C-H: CN(C)C1NC1c1cc[c]o1 + [H] (hydrogen atom), 119.8

COC(=O)C1NC1[SiH3]:

C-O: [CH3] (methyl radical) + [O]C(=O)C1NC1[SiH3], 89.5
C-O: C[O] (methoxy radical) + O=[C]C1NC1[SiH3], 102.0
C-C: CO[C]=O + [SiH3]C1[CH]N1, 101.1
C-Si: COC(=O)C1[CH]N1 + [SiH3], 90.0
C-H: [CH2]OC(=O)C1NC1[SiH3] + [H] (hydrogen atom), 99.7
C-H: COC(=O)[C]1NC1[SiH3] + [H] (hydrogen atom), 103.9
N-H: COC(=O)C1[N]C1[SiH3] + [H] (hydrogen atom), 94.8
C-H: COC(=O)C1N[C]1[SiH3] + [H] (hydrogen atom), 98.4
Si-H: COC(=O)C1NC1[SiH2] + [H] (hydrogen atom), 92.1

COC(=O)C1NC1c1ccc(N)cc1:

C-O: [CH3] (methyl radical) + Nc1ccc(C2NC2C([O])=O)cc1, 89.1
C-O: C[O] (methoxy radical) + Nc1ccc(C2NC2[C]=O)cc1, 101.7
C-C: CO[C]=O + Nc1ccc(C2[CH]N2)cc1, 101.5
C-C: COC(=O)C1[CH]N1 + Nc1cc[c]cc1, 111.8
C-N: COC(=O)C1NC1c1cc[c]cc1 + [NH2] (amino radical), 104.2
C-H: [CH2]OC(=O)C1NC1c1ccc(N)cc1 + [H] (hydrogen atom), 99.6
C-H: COC(=O)[C]1NC1c1ccc(N)cc1 + [H] (hydrogen atom), 103.3
N-H: COC(=O)C1[N]C1c1ccc(N)cc1 + [H] (hydrogen atom), 98.2
C-H: COC(=O)C1N[C]1c1ccc(N)cc1 + [H] (hydrogen atom), 97.9
C-H: COC(=O)C1NC1c1[c]cc(N)cc1 + [H] (hydrogen atom), 112.7
C-H: COC(=O)C1NC1c1c[c]c(N)cc1 + [H] (hydrogen atom), 113.1
N-H: COC(=O)C1NC1c1ccc([NH])cc1 + [H] (hydrogen atom), 90.2